Isomers (computed, isolated molecules, 298.15 K, from a machine-learned potential, ±0.9 kJ/mol):

**C4H9ClN2**

isomer: enthalpy above the lowest of these (kJ/mol)
CN(C)[C@H]1N[C@H]1Cl: 6
CN(C)[C@H]1N[C@@H]1Cl: 0

**C8H16N2O2**

CC(=O)NC/C(=N/O)C(C)(C)C: 16
CC(=O)NC/C(=N\O)C(C)(C)C: 0

**C13H25N**

C1CCC[C@H]2CCNCCC[C@@H]2CC1: 3
C1CCC[C@H]2CCNCCC[C@H]2CC1: 0